## Enthalpies of isomers of C16H16OS, computed (gas phase, 298.15 K, ±0.012 eV)

isomer: ΔH relative to the lowest isomer listed (eV)
C=C[C@H](Cc1ccccc1)S/C=C/c1ccco1: 0.019
C=C[C@H](Cc1ccccc1)S/C=C\c1ccco1: 0.000